**Computed geometry and vibrations of C=C[C@@H]1NCC[C@@H](C(C)=O)C[C@H]2CSC[C@H](O)[C@H]21, C14H23NO2S (gas phase, Å, at the energy minimum)**

41
C=C[C@@H]1NCC[C@@H](C(C)=O)C[C@H]2CSC[C@H](O)[C@H]21
O 3.779 -0.668 2.136
H -2.943 0.325 1.365
C -2.604 2.244 0.513
C -2.678 -1.130 -0.591
H -0.338 -2.371 0.304
H -1.307 2.218 2.560
H -3.431 2.700 1.056
H 0.859 3.128 -0.376
C 1.576 0.605 -0.065
C 4.442 -0.683 -0.146
H 2.222 -1.833 -1.243
H -2.956 1.976 -0.483
H 5.402 -0.349 0.236
C 0.276 1.225 0.461
S -1.321 3.512 0.400
C 0.218 -2.201 -0.621
H -4.662 -1.566 -1.165
H 0.483 1.535 1.490
C 3.430 -0.697 0.975
H 2.084 -2.850 0.188
H 4.116 -0.049 -0.969
H 4.551 -1.696 -0.538
H 2.361 1.340 0.139
H -2.631 -1.948 0.122
H 0.147 -3.129 -1.191
C -0.948 0.297 0.559
C -2.109 1.021 1.274
C -3.796 -0.932 -1.288
H 1.524 0.481 -1.146
H -0.686 -0.523 1.233
C -1.423 -0.315 -0.767
C 1.686 -1.954 -0.298
O -1.756 1.365 2.600
C -0.024 2.489 -0.340
N -0.365 -1.108 -1.410
H -3.873 -0.122 -2.003
C 1.961 -0.740 0.593
H -0.294 2.247 -1.370
H -1.654 0.489 -1.471
H -0.749 -1.483 -2.265
H 1.429 -0.851 1.540

Vibrational wavenumbers, cm⁻¹: 45, 52, 75, 87, 100, 129, 134, 149, 170, 194, 207, 229, 232, 270, 279, 312, 325, 344, 355, 370, 419, 437, 463, 482, 500, 529, 537, 564, 587, 606, 655, 704, 737, 752, 766, 805, 825, 845, 863, 899, 911, 924, 940, 942, 963, 985, 1009, 1023, 1034, 1042, 1070, 1075, 1087, 1097, 1113, 1133, 1139, 1148, 1179, 1193, 1207, 1217, 1224, 1250, 1269, 1281, 1291, 1296, 1315, 1316, 1320, 1328, 1340, 1355, 1365, 1373, 1392, 1399, 1401, 1408, 1412, 1414, 1435, 1460, 1468, 1473, 1476, 1478, 1488, 1489, 1493, 1510, 1683, 1765, 3010, 3016, 3023, 3025, 3033, 3045, 3045, 3048, 3055, 3064, 3067, 3077, 3079, 3096, 3100, 3116, 3121, 3133, 3141, 3161, 3230, 3548, 3739
Zero-point energy: 225.0 kcal/mol
Entropy at 298.15 K (vibrations below 60 cm^-1 counted as 60): 567.2 J/(mol K)
Rotational constants (GHz): 0.530, 0.278, 0.218